# Calculated conformers (gas phase, atoms numbered as in the SMILES, hydrogens last, ±0.004 eV)

## C=CCC/C(Cc1ccccc1)=N\C

conformer	shape	relative energy (eV)
1	C1-C2-C3-C4 118°; C2-C3-C4-C5 179°; C3-C4-C5-C6 -102°; C4-C5-C6-C7 62°; C5-C6-C7-C8 72°	0.000
2	C1-C2-C3-C4 -119°; C2-C3-C4-C5 -177°; C3-C4-C5-C6 88°; C4-C5-C6-C7 71°; C5-C6-C7-C8 -116°	0.026
3	C1-C2-C3-C4 117°; C2-C3-C4-C5 180°; C3-C4-C5-C6 88°; C4-C5-C6-C7 72°; C5-C6-C7-C8 65°	0.031
4	C1-C2-C3-C4 119°; C2-C3-C4-C5 59°; C3-C4-C5-C6 71°; C4-C5-C6-C7 64°; C5-C6-C7-C8 65°	0.032
5	C1-C2-C3-C4 2°; C2-C3-C4-C5 64°; C3-C4-C5-C6 36°; C4-C5-C6-C7 64°; C5-C6-C7-C8 53°	0.037

## CC(C)(C)[C@@H]1CCC[C@@H](S)[C@@H]2CCCN[C@@]2(CN)O1

conformer	shape	relative energy (eV)
1	C1-C2-C5-C6 -66°; C8-C9-S10-H37 -62°; N15-C16-C17-N18 56°; C16-C17-N18-H48 -173°; C9 on C11 equatorial; C17 on C16 axial; O19 on C16 equatorial	0.000
2	C1-C2-C5-C6 178°; C8-C9-S10-H37 58°; N15-C16-C17-N18 57°; C16-C17-N18-H48 50°; C9 on C11 equatorial; C17 on C16 axial; O19 on C16 equatorial	0.059
3	C1-C2-C5-C6 -57°; C8-C9-S10-H37 -159°; N15-C16-C17-N18 54°; C16-C17-N18-H48 63°; C9 on C11 equatorial; C17 on C16 axial; O19 on C16 equatorial	0.110
4	C1-C2-C5-C6 177°; C8-C9-S10-H37 -61°; N15-C16-C17-N18 169°; C16-C17-N18-H48 71°; C9 on C11 equatorial; C17 on C16 axial; O19 on C16 equatorial	0.116
5	C1-C2-C5-C6 -66°; C8-C9-S10-H37 -73°; N15-C16-C17-N18 162°; C16-C17-N18-H48 -67°; C9 on C11 equatorial; C17 on C16 axial; O19 on C16 equatorial	0.185